## Tautomeric equilibria (calculated, gas phase, 298.15 K, ±1.9 kJ/mol)

| tautomer A | tautomer B | ΔH (A to B) (kJ/mol) | ΔG (A to B) (kJ/mol) | B at equilibrium (%) |
| --- | --- | --- | --- | --- |
| CSc1ccccc1N=C(C)O | CSc1ccccc1NC(C)=O | -46.0 | -48.4 | >99 |
| C=C(O)Nc1ccccc1SC | CSc1ccccc1NC(C)=O | -101.8 | -104.7 | >99 |
| CSC1=CC=CCC1=S | CSc1ccccc1S | -113.6 | -111.5 | >99 |
| Cc1ccccc1C(=N)O | Cc1ccccc1C(N)=O | -50.1 | -52.1 | >99 |
| CC1=CC=CCC1=S | Cc1ccccc1S | -100.7 | -99.7 | >99 |